Conformers, calculated (gas phase, atoms numbered as in the SMILES, hydrogens last, machine-learned potential, ±0.004 eV)

CC[N@@]1C[C@@H]1C(F)(F)F:

conformer: shape, energy above the lowest (eV)
1: C1-C2-N3-C4 -154°; C4-C5-C6-F7 94°, 0.000
2: C1-C2-N3-C4 88°; C4-C5-C6-F7 -25°, 0.007

CC[N@@]1C[C@H]1C(F)(F)F:

1: C1-C2-N3-C4 90°; C4-C5-C6-F7 136°, 0.000
2: C1-C2-N3-C4 -164°; C4-C5-C6-F7 18°, 0.017

CC[N@@]1C[C@@H]1C1CC1:

1: C1-C2-N3-C4 -155°; C4-C5-C6-C7 -120°, 0.000
2: C1-C2-N3-C4 86°; C4-C5-C6-C7 -121°, 0.012
3: C1-C2-N3-C4 -155°; C4-C5-C6-C7 112°, 0.061
4: C1-C2-N3-C4 87°; C4-C5-C6-C7 115°, 0.069
5: C1-C2-N3-C4 87°; C4-C5-C6-C7 -13°, 0.080

CC[N@@]1C[C@@H]1CC(=O)O:

1: C1-C2-N3-C4 -155°; C4-C5-C6-C7 -34°; C5-C6-C7-O8 146°; C6-C7-O9-H20 9°; hydrogen bond O9-H···N3 1.75 Å, 0.000
2: C1-C2-N3-C4 87°; C4-C5-C6-C7 -33°; C5-C6-C7-O8 145°; C6-C7-O9-H20 10°; hydrogen bond O9-H···N3 1.75 Å, 0.004
3: C1-C2-N3-C4 -156°; C4-C5-C6-C7 -156°; C5-C6-C7-O8 -13°; C6-C7-O9-H20 179°, 0.025
4: C1-C2-N3-C4 89°; C4-C5-C6-C7 -128°; C5-C6-C7-O8 -132°; C6-C7-O9-H20 -7°; hydrogen bond O9-H···N3 1.86 Å, 0.032
5: C1-C2-N3-C4 -153°; C4-C5-C6-C7 -125°; C5-C6-C7-O8 -132°; C6-C7-O9-H20 -10°; hydrogen bond O9-H···N3 1.86 Å, 0.035

CC[N@@]1C[C@@H]1c1ccccc1:

1: C1-C2-N3-C4 -154°; C4-C5-C6-C7 -52°, 0.000
2: C1-C2-N3-C4 87°; C4-C5-C6-C7 127°, 0.006
3: C1-C2-N3-C4 -25°; C4-C5-C6-C7 -51°, 0.148
4: C1-C2-N3-C4 -42°; C4-C5-C6-C7 128°, 0.148